**Computed bond strengths (isolated molecules, 298.15 K, ±1.9 kJ/mol)**

CCC(N)CC1CC1:

bond,radicals formed,bond dissociation enthalpy (kJ/mol)
C-H,CCC(N)CC1[CH]C1 + [H],453.7
C-H,CCC(N)C[C]1CC1 + [H],440.8
C-H,[CH2]CC(N)CC1CC1 + [H],421.9
N-H,CCC([NH])CC1CC1 + [H],419.2
C-C,[CH2]C(N)CC + [CH]1CC1,412.6
C-H,C[CH]C(N)CC1CC1 + [H],412.4
C-H,CCC(N)[CH]C1CC1 + [H],406.8
C-H,CC[C](N)CC1CC1 + [H],379.3
C-C,[CH3] + [CH2]C(N)CC1CC1,375.4
C-N,CC[CH]CC1CC1 + [NH2],361.3
C-C,[CH2]C + N[CH]CC1CC1,340.9
C-C,CC[CH]N + [CH2]C1CC1,334.9

CCC(N)CCN:

bond,radicals formed,bond dissociation enthalpy (kJ/mol)
N-H,CCC([NH])CCN + [H],422.7
C-H,[CH2]CC(N)CCN + [H],422.5
C-H,CCC(N)[CH]CN + [H],421.4
N-H,CCC(N)CC[NH] + [H],417.6
C-H,C[CH]C(N)CCN + [H],417.1
C-H,CCC(N)C[CH]N + [H],379.7
C-H,CC[C](N)CCN + [H],377.1
C-C,[CH3] + [CH2]C(N)CCN,376.1
C-N,CC[CH]CCN + [NH2],361.4
C-N,[CH2]CC(N)CC + [NH2],359.0
C-C,CC[CH]N + [CH2]CN,350.0
C-C,[CH2]C(N)CC + [CH2]N,347.1
C-C,[CH2]C + N[CH]CCN,345.2

CCC(N)CF:

bond,radicals formed,bond dissociation enthalpy (kJ/mol)
C-F,[CH2]C(N)CC + [F],477.1
C-H,[CH2]CC(N)CF + [H],423.2
C-H,CCC(N)[CH]F + [H],422.9
N-H,CCC([NH])CF + [H],422.7
C-H,C[CH]C(N)CF + [H],414.3
C-H,CC[C](N)CF + [H],382.5
C-C,[CH3] + [CH2]C(N)CF,375.4
C-N,CC[CH]CF + [NH2],365.0
C-C,CC[CH]N + [CH2]F,360.6
C-C,[CH2]C + N[CH]CF,339.5

CCC(N)CNC(C)=O:

bond,radicals formed,bond dissociation enthalpy (kJ/mol)
N-H,CCC(N)C[N]C(C)=O + [H],452.7
C-H,[CH2]CC(N)CNC(C)=O + [H],424.8
N-H,CCC([NH])CNC(C)=O + [H],422.9
C-H,[CH2]C(=O)NCC(N)CC + [H],413.3
C-H,C[CH]C(N)CNC(C)=O + [H],413.2
C-N,[CH2]C(N)CC + CC([NH])=O,411.2
C-N,CCC(N)C[NH] + C[C]=O,407.8
C-H,CCC(N)[CH]NC(C)=O + [H],387.4
C-H,CC[C](N)CNC(C)=O + [H],384.3
C-C,[CH3] + [CH2]C(N)CNC(C)=O,377.4
C-N,CC[CH]CNC(C)=O + [NH2],371.8
C-C,CCC(N)CN[C]=O + [CH3],369.5
C-C,[CH2]C + CC(=O)NC[CH]N,342.3
C-C,CC[CH]N + [CH2]NC(C)=O,331.1

CCC(N)COC(C)=O:

bond,radicals formed,bond dissociation enthalpy (kJ/mol)
C-H,[CH2]CC(N)COC(C)=O + [H],422.9
N-H,CCC([NH])COC(C)=O + [H],420.8
C-O,CCC(N)C[O] + C[C]=O,417.0
C-H,C[CH]C(N)COC(C)=O + [H],413.4
C-H,[CH2]C(=O)OCC(N)CC + [H],412.8
C-H,CCC(N)[CH]OC(C)=O + [H],412.0
C-C,CCC(N)CO[C]=O + [CH3],394.0
C-H,CC[C](N)COC(C)=O + [H],382.8
C-C,[CH3] + [CH2]C(N)COC(C)=O,376.2
C-O,[CH2]C(N)CC + CC([O])=O,375.9
C-N,CC[CH]COC(C)=O + [NH2],365.4
C-C,CC[CH]N + [CH2]OC(C)=O,349.1
C-C,[CH2]C + CC(=O)OC[CH]N,332.6

CCC(N)C[N+](=O)[O-]:

bond,radicals formed,bond dissociation enthalpy (kJ/mol)
C-H,[CH2]CC(N)C[N+](=O)[O-] + [H],424.6
N-H,CCC([NH])C[N+](=O)[O-] + [H],423.4
C-H,C[CH]C(N)C[N+](=O)[O-] + [H],416.0
C-H,CCC(N)[CH][N+](=O)[O-] + [H],410.5
C-C,[CH3] + [CH2]C(N)C[N+](=O)[O-],380.0
C-H,CC[C](N)C[N+](=O)[O-] + [H],373.4
C-N,CC[CH]C[N+](=O)[O-] + [NH2],360.1
C-C,CC[CH]N + [CH2][N+](=O)[O-],353.5
C-C,[CH2]C + N[CH]C[N+](=O)[O-],332.0
C-N,[CH2]C(N)CC + O=[N+][O-],261.6

CCCC(N)CBr:

bond,radicals formed,bond dissociation enthalpy (kJ/mol)
N-H,CCCC([NH])CBr + [H],425.5
C-H,[CH2]CCC(N)CBr + [H],424.4
C-H,CC[CH]C(N)CBr + [H],418.3
C-H,CCCC(N)[CH]Br + [H],417.2
C-H,C[CH]CC(N)CBr + [H],413.1
C-C,[CH2]C + [CH2]C(N)CBr,373.6
C-C,[CH3] + [CH2]CC(N)CBr,373.4
C-C,CCC[CH]N + [CH2]Br,353.0
C-H,CCC[C](N)CBr + [H],352.0
C-N,CCC[CH]CBr + [NH2],349.8
C-C,[CH2]CC + N[CH]CBr,322.7
C-Br,[CH2]C(N)CCC + [Br],304.6

CCCC(N)CC:

bond,radicals formed,bond dissociation enthalpy (kJ/mol)
C-H,[CH2]CCC(N)CC + [H],424.8
C-H,[CH2]CC(N)CCC + [H],423.7
N-H,CCCC([NH])CC + [H],418.4
C-H,C[CH]C(N)CCC + [H],414.9
C-H,CC[CH]C(N)CC + [H],414.2
C-H,C[CH]CC(N)CC + [H],411.2
C-H,CCC[C](N)CC + [H],381.7
C-C,[CH2]C(N)CCC + [CH3],374.6
C-C,[CH3] + [CH2]CC(N)CC,370.6
C-C,[CH2]C + [CH2]C(N)CC,369.6
C-N,CC[CH]CCC + [NH2],357.4
C-C,[CH2]CC + CC[CH]N,343.7
C-C,CCC[CH]N + [CH2]C,341.8